Computed conformers (isolated molecules, atoms numbered as in the SMILES, hydrogens last, ±0.4 kJ/mol)

N/C=C\C(=O)CC(N)=O

conformer: shape, energy above the lowest (kJ/mol)
1: H10-N1-C2-C3 180°; C2-C3-C4-O5 0°; C3-C4-C6-C7 127°; C4-C6-C7-N8 47°; C6-C7-N8-H16 -173°; hydrogen bond N1-H···O5 1.92 Å; hydrogen bond N8-H···O5 2.02 Å, 0.00
2: H10-N1-C2-C3 174°; C2-C3-C4-O5 -165°; C3-C4-C6-C7 -96°; C4-C6-C7-N8 -72°; C6-C7-N8-H16 168°; hydrogen bond N1-H···O9 1.90 Å, 14.18

C=C(CO/C=C\Oc1ccccc1)SC

1: C1-C2-C3-O4 -6°; C2-C3-O4-C5 -75°; C3-O4-C5-C6 -10°; C5-C6-O7-C8 140°; C6-O7-C8-C9 -32°, 0.00
2: C1-C2-C3-O4 -117°; C2-C3-O4-C5 65°; C3-O4-C5-C6 -157°; C5-C6-O7-C8 139°; C6-O7-C8-C9 162°, 2.45
3: C1-C2-C3-O4 -4°; C2-C3-O4-C5 -88°; C3-O4-C5-C6 12°; C5-C6-O7-C8 -140°; C6-O7-C8-C9 -156°, 3.95
4: C1-C2-C3-O4 114°; C2-C3-O4-C5 -67°; C3-O4-C5-C6 158°; C5-C6-O7-C8 141°; C6-O7-C8-C9 -22°, 4.45
5: C1-C2-C3-O4 105°; C2-C3-O4-C5 165°; C3-O4-C5-C6 17°; C5-C6-O7-C8 -131°; C6-O7-C8-C9 16°, 7.46

ON([C@H]1CO[C@H](Nc2ccccc2)SC1)[C@H](CF)c1cnccn1

1: H25-O1-N2-C3 -138°; O1-N2-C3-C4 69°; O5-C6-N7-C8 172°; C6-N7-C8-C9 -17°; O1-N2-C16-C17 -36°; N2 on C3 equatorial; N7 on C6 equatorial, 0.00
2: H25-O1-N2-C3 -78°; O1-N2-C3-C4 -62°; O5-C6-N7-C8 68°; C6-N7-C8-C9 -169°; O1-N2-C16-C17 61°; hydrogen bond O1-H···N24 2.01 Å, 5.14
3: H25-O1-N2-C3 82°; O1-N2-C3-C4 -107°; O5-C6-N7-C8 77°; C6-N7-C8-C9 158°; O1-N2-C16-C17 66°; N2 on C3 axial; N7 on C6 axial, 5.41
4: H25-O1-N2-C3 -85°; O1-N2-C3-C4 -73°; O5-C6-N7-C8 81°; C6-N7-C8-C9 -26°; O1-N2-C16-C17 61°; hydrogen bond O1-H···N24 1.98 Å, 6.43
5: H25-O1-N2-C3 -71°; O1-N2-C3-C4 -177°; O5-C6-N7-C8 152°; C6-N7-C8-C9 -155°; O1-N2-C16-C17 54°; hydrogen bond O1-H···N24 1.99 Å, 13.66

ON([C@H]1CO[C@@H](Nc2ccccc2)SC1)[C@H](CF)c1cnccn1

1: H25-O1-N2-C3 -72°; O1-N2-C3-C4 176°; O5-C6-N7-C8 -76°; C6-N7-C8-C9 24°; O1-N2-C16-C17 55°; N2 on C3 equatorial; N7 on C6 axial; hydrogen bond O1-H···N24 2.02 Å, 0.00
2: H25-O1-N2-C3 -158°; O1-N2-C3-C4 163°; O5-C6-N7-C8 -69°; C6-N7-C8-C9 21°; O1-N2-C16-C17 -72°; N2 on C3 equatorial; N7 on C6 axial, 5.04
3: H25-O1-N2-C3 117°; O1-N2-C3-C4 -71°; O5-C6-N7-C8 -76°; C6-N7-C8-C9 -157°; O1-N2-C16-C17 -53°; N2 on C3 equatorial; N7 on C6 axial, 5.22
4: H25-O1-N2-C3 -163°; O1-N2-C3-C4 58°; O5-C6-N7-C8 -70°; C6-N7-C8-C9 175°; O1-N2-C16-C17 46°; hydrogen bond O1-H···N24 2.01 Å, 8.04
5: H25-O1-N2-C3 118°; O1-N2-C3-C4 -178°; O5-C6-N7-C8 -75°; C6-N7-C8-C9 23°; O1-N2-C16-C17 -81°; N2 on C3 equatorial; N7 on C6 axial, 10.37